## Calculated isomers (gas phase, 298.15 K)

### C9H10BFN6O3 (±0.3 kcal/mol)

isomer                                          ΔH relative to the lowest isomer listed (kcal/mol)
OB(O)[C@@H]1c2ocnc2N(C/N=C\c2ncn[nH]2)[C@H]1F   5.5
OB(O)[C@@H]1c2ocnc2N(C/N=C\c2ncn[nH]2)[C@@H]1F  4.2
OB(O)[C@@H]1c2ocnc2N(C/N=C/c2ncn[nH]2)[C@@H]1F  1.4
OB(O)[C@@H]1c2ocnc2N(C/N=C/c2ncn[nH]2)[C@H]1F   0.0

### C10H19BO3 (±0.2 kcal/mol)

isomer                                ΔH relative to the lowest isomer listed (kcal/mol)
CO[C@@]1(B(O)O)CC[C@H]2CCCC[C@H]21    2.2
CO[C@@]1(B(O)O)CC[C@@H]2CCCC[C@H]21   1.3
CO[C@@]1(B(O)O)CC[C@@H]2CCCC[C@@H]21  1.3
CO[C@@]1(B(O)O)CC[C@H]2CCCC[C@@H]21   0.0

### C11H23NO2S (±0.2 kcal/mol)

isomer                               ΔH relative to the lowest isomer listed (kcal/mol)
CCO[C@@]1(C)CCSC[C@H]1[C@H](N)CCO    4.7
CCO[C@@]1(C)CCSC[C@@H]1[C@H](N)CCO   2.5
CCO[C@@]1(C)CCSC[C@H]1[C@@H](N)CCO   0.0
CCO[C@@]1(C)CCSC[C@@H]1[C@@H](N)CCO  0.0

### C4H7ClN2OS (±0.19 kcal/mol)

isomer                      ΔH relative to the lowest isomer listed (kcal/mol)
C[S@@](=O)[C@](N)(C#N)CCl   1.9
C[S@@](=O)[C@@](N)(C#N)CCl  0.0

### C11H10F3NOS (±0.3 kcal/mol)

isomer                                    ΔH relative to the lowest isomer listed (kcal/mol)
C[S@@](=O)[C@H](C#N)Cc1ccc(C(F)(F)F)cc1   0.9
C[S@@](=O)[C@@H](C#N)Cc1ccc(C(F)(F)F)cc1  0.0

### C11H14O3S (±0.2 kcal/mol)

isomer                              ΔH relative to the lowest isomer listed (kcal/mol)
C[C@@H](C[C@@H]1CO1)OC(=O)Cc1cccs1  0.4
C[C@@H](C[C@H]1CO1)OC(=O)Cc1cccs1   0.0

### C5H7N3O3 (±0.5 kcal/mol)

isomer                            ΔH relative to the lowest isomer listed (kcal/mol)
C[C@@H](Oc1cc[nH]n1)[N+](=O)[O-]  3.7
N#CCCC(=N)OC[N+](=O)[O-]          0.0

### C11H13ClO2 (±0.6 kcal/mol)

isomer                         ΔH relative to the lowest isomer listed (kcal/mol)
O=CC[C@@H](CO)Cc1ccc(Cl)cc1    21.5
C[C@@H](O)CC(=O)Cc1ccc(Cl)cc1  11.7
CC(=O)O[C@@H](C)Cc1ccc(Cl)cc1  0.0